Relaxed molecules: calculated positions (Å); atoms in no particular order

atom x y z
C1 2.196 -1.563 0.976
C2 -0.828 -1.314 0.611
H3 1.126 -0.591 -2.173
H4 -1.119 1.543 -1.821
H5 -0.603 -1.848 1.535
H6 2.595 -1.471 -1.741
H7 2.159 0.291 -0.086
C8 -1.989 2.094 -1.489
H9 -1.848 -0.945 0.672
H10 -2.053 0.940 1.473
H11 3.230 -1.773 0.704
H12 0.652 1.809 0.313
C13 -0.132 1.089 0.526
H14 -2.632 2.523 -2.244
C15 0.163 -0.209 0.375
H16 1.021 -2.196 -1.445
H17 -1.268 2.476 1.659
C18 1.557 -0.620 -0.043
H19 -3.148 2.794 0.098
C20 -1.448 1.674 0.939
C21 -2.264 2.237 -0.194
H22 2.186 -1.128 1.975
C23 1.572 -1.255 -1.434
H24 -0.790 -2.044 -0.197
H25 1.665 -2.515 1.014

Bonds of each atom but hydrogen, with their lengths:
C1: H11 1.090, C18 1.528, H22 1.090, H25 1.091
C2: H5 1.091, H9 1.086, C15 1.503, H24 1.090
C8: H4 1.082, H14 1.081, C21 1.332
C13: H12 1.086, C15 1.340, C20 1.498
C15: C2 1.503, C13 1.340, C18 1.512
C18: C1 1.528, H7 1.093, C15 1.512, C23 1.529
C20: H10 1.091, C13 1.498, H17 1.093, C21 1.505
C21: C8 1.332, H19 1.085, C20 1.505
C23: H3 1.089, H6 1.090, H16 1.091, C18 1.529

Double bonds: C8=C21, C13=C15

C13=C15 E: C20 and C18 on opposite sides

SMILES: C=CC/C=C(\C)C(C)C

Atoms in the order of the SMILES: C8, C21, C20, C13, C15, C2, C18, C1, C23

---

atom x y z
H1 1.322 0.203 1.418
C2 -2.029 0.095 0.341
O3 2.141 -3.526 -1.278
N4 2.406 -3.479 -0.084
H5 -1.578 -0.786 0.796
H6 -2.258 -0.140 -0.698
O7 -0.050 0.750 -1.643
O8 2.503 -2.043 1.769
H9 0.768 0.800 -2.143
O10 2.895 -4.363 0.584
C11 -1.114 1.311 0.420
C12 -1.791 2.546 -0.156
H13 0.805 1.989 -0.227
C14 0.223 1.061 -0.292
H15 -0.869 1.502 1.470
H16 1.046 -1.461 -1.146
H17 -1.149 3.424 -0.079
H18 -2.964 0.301 0.859
H19 -2.716 2.755 0.380
C20 1.010 -0.008 0.400
H21 -2.032 2.391 -1.206
C22 1.336 -1.185 -0.146
C23 2.096 -2.137 0.660

Bonds of each atom but hydrogen, with their lengths:
C2: H5 1.089, H6 1.090, C11 1.524, H18 1.089
O3: N4 1.224
N4: O3 1.224, O10 1.211, C23 1.565
O7: H9 0.960, C14 1.413
O8: C23 1.185
O10: N4 1.211
C11: C2 1.524, C12 1.522, C14 1.535, H15 1.095
C12: C11 1.522, H17 1.090, H19 1.089, H21 1.088
C14: O7 1.413, C11 1.535, H13 1.097, C20 1.497
C20: H1 1.085, C14 1.497, C22 1.338
C22: H16 1.077, C20 1.338, C23 1.461
C23: N4 1.565, O8 1.185, C22 1.461

Double bonds: O3=N4, O8=C23, C20=C22

C14 [C@H]: H13, O7, C20 anticlockwise seen from C11
C20=C22 E: C14 and C23 on opposite sides

SMILES: CC(C)[C@H](O)/C=C/C(=O)[N+](=O)[O-]

Atoms in the order of the SMILES: C2, C11, C12, C14, O7, C20, C22, C23, O8, N4, O3, O10